# Computed geometry (isolated molecules, Å, at the energy minimum)

## CN(C)[C@]12CCCO[C@@H]1[C@](C=O)(C(=O)[C@@H]1CC[C@H](N)CC1)C2, C17H28N2O3

50
CN(C)[C@]12CCCO[C@@H]1[C@](C=O)(C(=O)[C@@H]1CC[C@H](N)CC1)C2 C17H28N2O3
H 2.261 -2.507 -1.744
N -2.389 3.806 -2.217
H 0.647 -2.777 -2.390
C -2.073 2.915 0.028
O -0.109 -0.429 2.037
H -2.172 3.931 0.418
H 0.663 -3.447 3.430
C -0.462 1.149 -0.735
C -0.599 2.564 -0.147
H -0.725 1.726 -2.780
C 2.709 -0.770 0.117
H 2.968 2.302 0.096
C 1.774 0.466 0.399
H 1.266 -3.831 -1.111
C -0.698 -2.292 -0.247
H -0.756 -3.287 0.218
H -1.227 -2.346 -1.198
H -3.926 2.910 -1.038
H 2.718 -3.137 1.776
C -0.270 -1.642 2.814
C 2.522 1.680 0.891
H -2.897 3.737 -3.089
C 1.169 -0.449 1.467
N 0.668 -1.869 -0.519
C -2.665 1.406 -1.887
H -0.580 -1.340 3.814
H -2.563 4.733 -1.850
H -3.145 0.671 -1.234
O 1.624 0.998 -1.896
H 3.574 -0.773 0.778
H -0.126 3.276 -0.826
H -1.087 -2.210 2.366
H -2.516 2.246 0.770
C -2.861 2.790 -1.273
H 3.010 -0.870 -0.919
C 1.549 -1.672 0.644
H -3.185 1.358 -2.848
H -0.096 2.626 0.820
C 0.980 -2.534 2.925
H -0.899 0.458 -0.012
H -1.205 -1.572 0.386
H -1.092 0.039 -2.463
H 1.906 -0.379 2.274
O 2.671 1.951 2.058
C 1.003 0.828 -0.867
H 1.213 -3.757 1.135
H 1.697 -2.053 3.590
C -1.193 1.051 -2.065
C 1.676 -2.878 1.585
C 1.247 -2.796 -1.482

Rotational constants (GHz): 0.451, 0.212, 0.199

## CN(C)[C@]12CCCO[C@H]1NCNC2, C9H19N3O

32
CN(C)[C@]12CCCO[C@H]1NCNC2 C9H19N3O
H 0.756 2.630 -1.376
N -1.000 0.389 1.203
H -1.911 -1.264 -0.694
O 1.598 0.261 -1.483
H -0.977 1.596 2.882
C -1.170 -0.541 -1.033
H 0.055 2.160 1.576
H 0.572 0.797 2.607
H -2.465 -0.077 2.597
C -1.737 -0.598 1.977
H 1.108 -2.378 -1.311
C -0.197 -0.198 0.107
C 0.786 0.851 -0.461
H 3.102 -1.044 -1.787
H -2.328 1.069 -0.758
C 1.618 -1.915 -0.465
C -0.885 1.591 -2.040
H -1.399 2.496 -2.359
H -0.621 -0.998 -1.857
H -1.100 -1.200 2.642
H -0.075 -2.231 0.830
C 2.444 -0.752 -0.971
H -0.390 1.143 -2.907
C -0.284 1.274 2.106
H -2.282 -1.276 1.325
H 3.061 -0.342 -0.159
H 2.270 -2.672 -0.024
H 1.146 -1.155 1.484
N 0.084 1.972 -1.000
H 1.464 1.196 0.327
C 0.610 -1.423 0.568
N -1.852 0.640 -1.545

Rotational constants (GHz): 0.995, 0.870, 0.657

## CN(C)[C@]12CCCOCC[C@@H]1[C@H](/C=N/O)[C@@H](S(N)(=O)=O)C2, C13H25N3O4S

46
CN(C)[C@]12CCCOCC[C@@H]1[C@H](/C=N/O)[C@@H](S(N)(=O)=O)C2 C13H25N3O4S
H -1.183 -0.612 2.526
C 0.696 -2.332 -1.355
H -3.248 -0.768 0.964
H -1.627 -1.042 -1.608
H -1.059 2.240 -0.645
H -1.275 0.572 0.944
H 2.293 0.404 1.135
H -0.507 4.935 0.412
C -2.877 -1.343 0.109
O 1.159 1.557 -4.016
H 1.298 -1.684 2.007
N 1.067 1.851 -2.639
C 0.364 -1.703 1.441
H -2.621 0.326 -1.162
H -1.658 -3.592 2.138
C -1.985 -0.468 -0.754
H 0.329 -2.670 0.946
S 0.620 3.216 1.227
H 1.305 -3.138 -0.920
C 0.454 -0.575 0.385
H 2.832 -1.254 -1.957
C 2.533 -0.885 -0.976
H -0.590 0.663 -2.760
C -0.295 1.458 -0.685
C 0.931 1.834 0.163
O -2.204 -2.508 0.557
H 0.827 -2.367 -2.437
H -0.523 -1.963 3.402
C -1.950 -2.559 1.949
N 1.091 -1.014 -0.877
C -0.847 0.196 0.010
H -3.741 -1.670 -0.472
H 1.937 2.051 -4.279
N 0.339 4.442 0.167
H 1.768 2.136 -0.463
H -0.341 -2.544 -1.118
H 0.820 0.730 2.023
H 3.079 -1.468 -0.220
H -2.870 -2.361 2.508
C 1.230 0.594 1.020
C 0.060 1.263 -2.130
H 2.847 0.154 -0.918
H 1.136 5.056 0.086
O 1.827 3.478 1.946
C -0.825 -1.635 2.405
O -0.614 2.997 1.922

Rotational constants (GHz): 0.374, 0.244, 0.195

## CN(C)[C@]12CCCOCC[C@@H]1[C@H](/C=N\O)[C@H](S(N)(=O)=O)C2, C13H25N3O4S

46
CN(C)[C@]12CCCOCC[C@@H]1[C@H](/C=N\O)[C@H](S(N)(=O)=O)C2 C13H25N3O4S
H -0.013 -1.509 -5.121
H 0.647 1.629 2.669
H -0.037 0.998 -2.376
N -0.491 -0.633 1.769
H -0.527 -2.758 2.003
H 2.150 -1.627 1.423
H 0.716 -1.913 2.941
H 1.202 3.459 -0.207
H -0.973 -1.801 3.419
H -2.579 2.873 -2.910
C 0.273 -1.705 -0.392
O 0.655 -3.091 -3.348
H 1.295 0.989 -0.542
C -0.364 0.313 -1.597
H -2.259 -1.449 0.872
H -0.989 2.511 -0.267
C -1.902 -0.566 1.421
C 0.272 0.746 -0.249
C 0.314 -1.054 -1.771
H -0.824 1.773 1.313
C 2.260 0.251 2.419
H -2.125 0.317 0.831
O 1.985 2.357 1.264
C -0.283 2.015 0.402
H 1.922 -0.247 3.330
S -0.349 -2.128 -3.022
H 2.554 -0.314 0.362
C 0.847 2.994 0.713
H 1.343 -0.883 -2.090
H 1.029 -2.480 -0.288
C 1.897 -0.591 1.188
H 3.350 0.285 2.472
C -1.861 0.277 -1.647
H -2.408 -0.591 -1.308
C 0.452 -0.545 0.639
C 1.717 1.666 2.476
C -0.299 -1.841 2.565
N -2.619 1.194 -2.112
H 2.190 2.206 3.301
N -0.488 -1.124 -4.317
H -1.449 -0.876 -4.505
H -0.701 -2.177 -0.257
H -2.477 -0.505 2.344
O -1.884 2.306 -2.571
O -1.658 -2.541 -2.616
H 0.489 3.788 1.378

Rotational constants (GHz): 0.426, 0.223, 0.189

## CN(C)[C@]12CCCOCC[C@@H]1[C@H](/C=N\O)[C@@H](S(N)(=O)=O)C2, C13H25N3O4S

46
CN(C)[C@]12CCCOCC[C@@H]1[C@H](/C=N\O)[C@@H](S(N)(=O)=O)C2 C13H25N3O4S
H 1.207 -2.540 -0.213
H -0.238 2.922 1.574
H 2.251 -0.238 -1.138
C 0.331 -0.620 -0.218
H -0.552 1.355 -1.622
H 1.599 2.230 0.336
H -3.294 -2.409 -0.340
C -2.628 -2.100 -1.154
O -1.389 -2.769 -1.034
H -0.708 2.557 -0.354
H -1.849 2.313 2.009
C -0.671 0.439 0.313
H -0.263 0.051 3.647
O 3.679 -1.666 -0.049
C 0.444 -2.019 0.367
S 2.058 2.367 -1.887
C 1.266 1.608 -0.498
C -2.163 0.111 0.115
H -1.589 -2.464 0.998
H 0.039 -0.774 -1.259
N 1.635 1.385 -3.146
H -1.915 -0.270 -2.022
C 2.550 -0.017 0.926
H 1.142 1.911 -3.853
H 0.807 -2.014 1.396
C -2.562 -0.577 -1.198
N -0.345 0.811 1.712
H -1.882 -0.021 2.946
C -0.768 2.145 2.119
H -3.058 -2.459 -2.088
H -3.569 -0.247 -1.466
H 4.466 -2.162 0.185
C -0.256 1.602 -0.602
H -0.641 -3.865 0.512
C -0.812 -0.129 2.723
O 3.470 2.259 -1.698
H -0.631 -1.154 2.423
H -0.525 2.265 3.173
H 2.443 0.906 -3.518
H -2.706 1.056 0.194
H -2.521 -0.502 0.943
C 1.685 0.137 -0.287
C -0.847 -2.818 0.278
H 2.375 0.618 1.785
O 1.427 3.631 -2.111
N 3.510 -0.843 1.080

Rotational constants (GHz): 0.369, 0.231, 0.210

## CN(C)[C@]12CCN(/C=C/C3CCCCCC3)C[C@@H]1NC2, C17H31N3

51
CN(C)[C@]12CCN(/C=C/C3CCCCCC3)C[C@@H]1NC2 C17H31N3
N -0.002 -2.185 2.991
C 0.208 2.217 -1.861
C 0.922 1.389 -4.218
C -0.628 -1.487 0.276
H 2.297 1.758 -1.594
H -1.488 1.769 0.188
C -1.675 0.025 2.008
C 1.941 2.365 -4.804
H 1.781 -3.158 3.425
H 0.365 -4.203 3.595
H -0.451 2.990 -1.455
C 2.904 2.994 -3.802
H -0.345 -2.282 5.104
C -2.328 -3.089 3.428
N -1.364 -0.259 0.595
C -0.071 0.944 -1.115
C 0.810 -3.394 2.995
H -3.125 -3.643 2.924
H -0.324 3.070 -3.775
H 3.516 3.728 -4.331
H 0.425 0.882 -5.047
H -1.083 1.537 -3.420
H 1.504 4.381 -2.900
H 1.089 -1.397 4.560
C 1.661 2.649 -1.600
H 0.976 -3.765 1.987
H -1.914 -3.688 4.239
H -0.686 -1.606 -0.806
H -0.780 0.292 2.576
C -1.184 -2.758 0.942
C -2.298 -1.262 2.481
H -3.726 -1.591 3.983
C 2.260 3.656 -2.584
H 1.703 3.045 -0.584
C -0.966 0.867 -0.119
H -2.369 0.866 2.029
H 2.529 1.856 -5.571
H -0.519 -3.588 0.711
C 0.045 -1.609 4.331
H -3.093 -1.476 1.756
H 1.389 3.159 -5.316
H 1.433 0.607 -3.648
H 0.429 -1.379 0.544
C -1.331 -2.443 2.421
C -0.138 2.079 -3.354
H 0.492 0.070 -1.422
H -2.163 -3.001 0.529
H 3.592 2.225 -3.439
H 3.032 4.229 -2.067
H -0.521 -0.687 4.388
N -2.731 -1.699 3.827

Rotational constants (GHz): 0.838, 0.124, 0.122